## Conformers of CC#C[C@H]1CC[C@H](CC#N)C1=O, calculated (isolated molecules, atoms numbered as in the SMILES, hydrogens last, machine-learned potential, ±0.004 eV)

| conformer | shape | energy above the lowest (eV) |
| --- | --- | --- |
| 1 | C6-C7-C8-C9 64° | 0.000 |
| 2 | C6-C7-C8-C9 -52° | 0.000 |
| 3 | C6-C7-C8-C9 64° | 0.001 |
| 4 | C6-C7-C8-C9 -48° | 0.030 |
| 5 | C6-C7-C8-C9 67° | 0.044 |